Computed geometry of C=C[C@@H](S/C=C/Br)[N+](=O)[O-], C5H6BrNO2S (isolated molecules, Å, at the energy minimum)

16
C=C[C@@H](S/C=C/Br)[N+](=O)[O-]
H 1.287 -0.541 0.178
H 0.324 1.142 -1.901
C -0.900 -0.745 0.162
C 0.014 1.609 -0.976
N -0.983 -1.524 -1.133
O -0.089 -1.342 -1.946
Br 1.994 3.566 -1.403
C 0.623 -1.419 1.978
O -1.939 -2.263 -1.276
H -1.681 -1.162 0.790
S -1.402 0.967 -0.155
C 0.452 -0.894 0.767
H 0.309 3.178 0.432
H -0.214 -1.773 2.564
C 0.597 2.702 -0.493
H 1.608 -1.502 2.413

Rotational constants (GHz): 1.508, 0.324, 0.311